Distorted molecules, computed positions (Å) and forces (eV/Å, ±0.009). Atoms in the order of the SMILES, hydrogens last

C[C@H]1C[C@@H]1c1cccs1:

Energy above the relaxed shape: 9.52 eV

Positions:
C1 -2.15 -1.76 0.98
C2 -0.94 -1.08 0.92
C3 0.04 -1.85 -0.14
C4 -0.39 -0.55 -0.40
C5 0.42 0.88 -0.57
C6 1.74 0.74 -0.63
C7 2.14 2.28 -0.58
C8 0.96 3.19 -0.43
S9 -0.45 2.33 -0.27
H10 -2.20 -2.35 1.70
H11 -3.08 -0.99 1.11
H12 -2.45 -2.18 0.30
H13 -0.63 -0.69 1.81
H14 0.00 -2.63 -0.28
H15 1.18 -1.67 0.59
H16 -1.09 -0.64 -1.20
H17 2.47 -0.01 -0.78
H18 3.17 2.69 -0.67
H19 1.12 4.24 -0.37

Forces:
C1 -1.32 13.02 6.36
C2 3.13 -0.25 -4.57
C3 8.48 25.06 11.86
C4 -2.21 4.12 -1.55
C5 -3.45 -6.63 1.48
C6 1.48 7.65 -0.08
C7 -2.01 0.30 0.02
C8 5.75 -2.37 -0.33
S9 -0.35 -1.26 -0.47
H10 -0.42 -5.34 7.05
H11 1.82 -1.38 0.26
H12 -4.63 -7.70 -13.18
H13 1.57 0.78 1.68
H14 -2.38 -24.77 -5.77
H15 -2.75 -1.00 -2.37
H16 -1.23 0.61 -0.51
H17 -0.05 -0.87 -0.01
H18 -1.02 -0.40 0.08
H19 -0.41 0.44 0.05

CC[C@H]1N[C@H]1[N+](=O)[O-]:

Energy above the relaxed shape: 1.20 eV

Positions:
C1 -1.67 -0.79 -0.68
C2 -0.85 -0.59 0.64
C3 -0.19 0.78 0.61
N4 0.99 1.11 1.39
C5 1.17 1.12 -0.17
N6 1.79 -0.02 -0.71
O7 2.02 -0.01 -1.90
O8 2.21 -1.03 -0.02
H9 -1.13 -0.78 -1.53
H10 -2.17 -1.66 -0.57
H11 -2.40 -0.03 -0.71
H12 -0.02 -1.30 0.63
H13 -1.44 -0.62 1.53
H14 -0.89 1.64 0.60
H15 1.46 0.25 1.70
H16 1.39 1.96 -0.65

Forces:
C1 0.32 1.96 4.20
C2 1.55 0.96 -2.63
C3 0.88 1.05 -0.28
N4 0.73 -0.37 -1.88
C5 -3.47 -3.58 5.76
N6 2.90 -3.81 0.14
O7 -0.44 0.77 -0.92
O8 -1.66 2.55 -0.22
H9 2.10 0.01 -2.64
H10 -1.67 -3.11 -0.02
H11 -0.99 1.10 -0.29
H12 -0.34 -0.26 0.49
H13 -0.49 -0.34 0.51
H14 0.34 -0.56 -0.21
H15 -0.37 0.47 -0.27
H16 0.62 3.17 -1.74

N#C/C=C\C=C\CN:

Energy above the relaxed shape: 5.40 eV

Positions:
N1 2.47 -2.52 1.64
C2 2.78 -1.61 0.79
C3 2.73 -0.22 -0.11
C4 1.65 0.26 -0.74
C5 0.48 0.14 -0.20
C6 -0.87 0.82 -0.74
C7 -2.15 0.77 -0.09
N8 -2.45 -0.20 0.78
H9 3.71 -0.35 -0.59
H10 1.88 1.07 -1.45
H11 0.19 -0.68 0.53
H12 -0.66 1.62 -1.41
H13 -2.86 0.52 -0.94
H14 -2.34 1.65 0.28
H15 -2.30 -1.36 0.31
H16 -2.07 -0.21 1.70

Forces:
N1 2.53 6.37 -6.23
C2 -3.91 -2.82 4.85
C3 3.94 -5.86 0.85
C4 4.17 2.37 -1.35
C5 -12.49 -0.18 0.82
C6 7.74 -1.88 1.95
C7 -0.14 -3.26 -5.53
N8 -1.10 -8.34 1.26
H9 -0.46 1.32 0.15
H10 -0.28 -0.57 -0.07
H11 0.94 1.24 -0.78
H12 -0.15 0.42 -0.72
H13 0.39 1.22 0.40
H14 -1.45 5.02 1.95
H15 -0.41 4.82 1.96
H16 0.68 0.14 0.52

CC(=O)OCOC(=S)CCCl:

Energy above the relaxed shape: 3.37 eV

Positions:
C1 0.18 -1.51 -2.70
C2 -0.47 -0.49 -2.03
O3 -0.30 0.77 -2.26
O4 -1.18 -0.84 -0.91
C5 -1.83 0.12 -0.16
O6 -0.98 0.69 0.57
C7 -0.57 0.12 1.79
S8 -1.25 -1.13 2.27
C9 0.57 0.84 2.23
C10 1.72 1.10 1.35
Cl11 2.39 -0.37 0.60
H12 -0.45 -2.25 -3.12
H13 0.81 -1.21 -3.53
H14 1.04 -2.11 -1.80
H15 -2.32 0.80 -0.89
H16 -2.64 -0.45 0.23
H17 0.24 1.92 2.66
H18 1.00 0.32 3.14
H19 2.50 1.71 1.72
H20 1.32 1.72 0.37

Forces:
C1 4.65 -4.58 0.44
C2 -0.90 8.54 2.87
O3 -0.83 -4.81 0.34
O4 1.34 -2.87 -2.95
C5 -4.87 -1.34 -5.33
O6 4.11 4.29 4.70
C7 -0.01 2.57 -4.32
S8 -2.03 -4.54 2.80
C9 2.14 2.86 4.89
C10 -1.90 1.68 -5.18
Cl11 0.20 -0.28 0.28
H12 -0.63 -0.83 0.32
H13 0.02 0.63 0.36
H14 -2.82 1.73 -2.75
H15 0.66 0.27 0.62
H16 -0.41 -0.21 1.38
H17 0.46 -2.29 -1.00
H18 -0.80 0.45 -0.78
H19 0.68 0.17 0.89
H20 0.94 -1.44 2.43

C[Si](C)(C)[C@H]1C=CC2=CC=C[C@@H]21:

Energy above the relaxed shape: 1.66 eV

Positions:
C1 -2.50 1.48 1.07
Si2 -0.88 0.64 1.07
C3 0.45 1.85 1.81
C4 -1.01 -0.79 2.36
C5 -0.42 0.08 -0.51
C6 -0.07 1.19 -1.54
C7 0.97 0.82 -2.38
C8 1.43 -0.41 -1.97
C9 1.95 -1.55 -2.57
C10 1.71 -2.70 -1.59
C11 1.04 -2.29 -0.50
C12 0.91 -0.85 -0.62
H13 -3.40 0.89 0.65
H14 -2.38 2.45 0.39
H15 -2.87 1.93 2.04
H16 0.51 2.71 1.15
H17 1.34 1.40 1.93
H18 0.11 2.22 2.75
H19 -1.73 -1.50 1.93
H20 -1.38 -0.55 3.25
H21 -0.12 -1.36 2.39
H22 -1.24 -0.51 -1.05
H23 -0.64 2.08 -1.61
H24 1.34 1.43 -3.17
H25 2.43 -1.69 -3.52
H26 2.04 -3.71 -1.80
H27 0.77 -2.91 0.27
H28 1.59 -0.36 0.10

Forces:
C1 -2.28 2.52 -1.23
Si2 0.32 0.62 4.97
C3 -4.00 0.44 -1.63
C4 0.49 -0.80 -5.10
C5 0.95 -1.88 -4.37
C6 1.45 -1.73 -0.40
C7 -2.43 2.95 1.47
C8 1.54 -5.30 -0.10
C9 -0.61 -0.29 2.13
C10 0.78 0.69 -1.97
C11 0.58 0.13 -1.97
C12 -1.19 3.85 0.42
H13 1.49 0.77 0.50
H14 -0.39 -1.91 1.12
H15 0.65 -0.73 -0.83
H16 0.40 0.36 -0.30
H17 3.21 -1.46 0.31
H18 -0.34 0.16 0.85
H19 -0.26 -0.04 -0.08
H20 -1.12 1.26 3.76
H21 0.99 -0.25 0.46
H22 0.63 0.48 0.84
H23 -0.43 0.90 -0.12
H24 0.14 0.10 -0.49
H25 0.03 0.13 -0.30
H26 -0.08 0.10 0.10
H27 -0.60 -0.91 1.74
H28 0.08 -0.15 0.21

CC(C)C[C@](N)(O)P(C)C:

Energy above the relaxed shape: 3.39 eV

Positions:
C1 -1.53 -0.10 2.70
C2 -1.22 0.14 1.15
C3 -2.28 1.06 0.47
C4 0.18 0.52 0.93
C5 0.71 0.70 -0.49
N6 2.11 0.66 -0.30
O7 0.15 1.80 -0.95
P8 0.21 -0.93 -1.60
C9 1.02 -2.19 -0.64
C10 1.37 -0.51 -2.92
H11 -2.53 -0.33 2.85
H12 -0.86 -0.69 3.12
H13 -1.42 0.81 3.13
H14 -1.38 -0.95 0.73
H15 -3.30 0.74 0.90
H16 -2.20 1.93 0.81
H17 -2.39 0.80 -0.51
H18 0.36 1.43 1.50
H19 0.83 -0.21 1.54
H20 2.32 1.57 0.29
H21 2.59 1.04 -1.24
H22 -0.76 1.76 -1.13
H23 0.55 -2.52 0.25
H24 1.95 -2.01 -0.40
H25 1.16 -3.03 -1.30
H26 1.17 -1.41 -3.63
H27 2.37 -0.56 -2.53
H28 1.20 0.40 -3.38

Forces:
C1 -0.76 1.70 -4.57
C2 -2.73 -3.50 0.06
C3 -2.17 -8.49 1.93
C4 2.07 -0.98 2.10
C5 -1.33 -5.39 2.56
N6 2.75 4.77 -2.10
O7 1.45 4.06 -2.23
P8 -1.33 3.16 1.13
C9 -2.28 -1.94 -1.56
C10 -0.15 -4.31 -0.52
H11 -1.67 -1.06 0.16
H12 2.39 -2.87 1.54
H13 0.47 3.34 1.75
H14 0.23 1.95 0.33
H15 1.29 0.22 -0.49
H16 1.00 7.68 1.68
H17 0.14 0.30 -2.58
H18 0.09 0.45 -0.38
H19 -0.73 0.60 -1.16
H20 -0.37 -2.23 -0.87
H21 -1.14 -1.27 2.15
H22 -1.47 -0.53 -0.17
H23 -0.95 -0.06 0.39
H24 4.74 1.67 1.34
H25 -0.53 -0.58 -0.21
H26 0.87 1.84 0.69
H27 0.75 -0.12 -0.11
H28 -0.64 1.58 -0.85

CSNC(=S)Nc1ccc(C#N)cc1:

Energy above the relaxed shape: 6.03 eV

Positions:
C1 3.10 0.71 -2.48
S2 1.87 -0.28 -3.19
N3 0.49 0.66 -2.99
C4 -0.30 0.76 -1.96
S5 -1.60 1.96 -2.11
N6 0.14 -0.05 -0.92
C7 -0.52 -0.18 0.37
C8 -0.15 -1.33 1.17
C9 -0.51 -1.70 2.25
C10 -1.40 -0.81 2.97
C11 -2.01 -0.93 4.15
N12 -2.43 -1.29 5.37
C13 -1.94 0.38 2.19
C14 -1.44 0.68 0.92
H15 4.16 0.13 -2.38
H16 3.25 1.63 -3.20
H17 2.94 1.04 -1.38
H18 0.32 1.29 -3.85
H19 0.73 -0.58 -1.11
H20 0.49 -2.07 0.45
H21 -0.18 -2.54 2.69
H22 -2.68 1.00 2.69
H23 -1.83 1.66 0.36

Forces:
C1 3.44 2.28 1.15
S2 -0.53 -1.80 -0.06
N3 1.86 1.36 -5.28
C4 -2.44 1.61 2.62
S5 1.81 -2.05 0.58
N6 -13.73 11.29 4.87
C7 0.94 -0.75 -0.17
C8 5.71 1.83 -15.63
C9 -5.34 0.42 10.84
C10 -0.56 3.30 -5.43
C11 -4.15 -4.36 13.31
N12 3.18 3.06 -9.73
C13 1.90 -2.59 1.53
C14 -1.49 2.94 -1.15
H15 -2.54 1.07 -0.69
H16 0.04 -1.62 1.80
H17 -0.16 -0.46 -2.01
H18 -0.22 -1.17 2.24
H19 11.33 -10.47 -3.44
H20 -1.09 1.48 2.05
H21 0.88 -2.77 1.51
H22 0.11 -0.02 -0.14
H23 1.06 -2.59 1.24

C#CC/C=C\OCO:

Energy above the relaxed shape: 0.36 eV

Positions:
C1 -1.82 -3.33 0.19
C2 -1.23 -2.38 0.64
C3 -0.49 -1.24 1.17
C4 0.66 -0.84 0.38
C5 1.01 0.30 -0.11
O6 0.20 1.37 0.15
C7 0.57 2.55 -0.53
O8 0.38 2.45 -1.91
H9 -2.34 -4.17 -0.21
H10 -0.20 -1.47 2.20
H11 -1.14 -0.37 1.22
H12 1.42 -1.71 0.12
H13 1.88 0.50 -0.71
H14 -0.04 3.33 -0.09
H15 1.63 2.76 -0.39
H16 -0.56 2.32 -2.08

Forces:
C1 0.07 0.11 0.06
C2 0.06 -0.07 -0.14
C3 -1.27 0.47 0.66
C4 3.22 -5.47 -0.69
C5 -0.11 2.55 -0.55
O6 0.00 0.78 -0.18
C7 -0.09 0.00 0.09
O8 -0.02 -0.01 -0.03
H9 -0.02 -0.02 0.00
H10 0.05 0.02 -0.03
H11 -0.31 -0.09 0.23
H12 -1.63 1.88 0.56
H13 -0.01 -0.18 0.05
H14 0.01 0.01 -0.02
H15 0.01 0.00 -0.01
H16 0.02 0.00 0.00